## Isomers, computed (gas phase, 298.15 K)

### C8H9F3O3 (±0.2 kcal/mol)

isomer                       relative enthalpy (kcal/mol)
C=C(CO/C=C/C(F)(F)F)C(=O)OC  0.0
C=C(CO/C=C\C(F)(F)F)C(=O)OC  2.9

### C14H11N3O3S (±0.9 kcal/mol)

isomer                                        relative enthalpy (kcal/mol)
NS(=O)(=O)c1ncccc1Oc1nccc2ccccc12             0.0
NS(=O)(=O)c1cccc(C(=O)n2cc3ccccc3c2)n1        4.3
O=C(O[C@@H]1CCCc2oc3ccnnc3c21)c1ccsn1         18.0
C#C[C@@H](C(C)=O)c1ccc(S(=O)(=O)c2cncnc2)cn1  59.1

### C6H8O4S (±0.2 kcal/mol)

isomer                           relative enthalpy (kcal/mol)
COC(=O)[C@@H]1C[C@@H](S)C(=O)O1  0.0
COC(=O)[C@@H]1C[C@H](S)C(=O)O1   0.3